Conformers (computed, gas phase, atoms numbered as in the SMILES, hydrogens last, machine-learned potential, ±0.004 eV):

CCCC(=O)NCC(C)(C)C:

conformer	shape	ΔE (eV)
1	C1-C2-C3-C4 -65°; C2-C3-C4-O5 -41°; C3-C4-N6-C7 177°; C4-N6-C7-C8 103°; N6-C7-C8-C9 -60°	0.000
2	C1-C2-C3-C4 -66°; C2-C3-C4-O5 -38°; C3-C4-N6-C7 178°; C4-N6-C7-C8 -100°; N6-C7-C8-C9 180°	0.010
3	C1-C2-C3-C4 180°; C2-C3-C4-O5 4°; C3-C4-N6-C7 -179°; C4-N6-C7-C8 -102°; N6-C7-C8-C9 -180°	0.041

CC(C)(N)n1cncn1:

conformer	shape	ΔE (eV)
1	C1-C2-N4-H16 30°; C1-C2-N5-C6 -135°	0.000
2	C1-C2-N4-H16 -62°; C1-C2-N5-C6 -120°	0.047